Calculated bond strengths (isolated molecules, 298.15 K, ±0.6 kcal/mol)

**C#CCCN=[N+]=[N-]**

| bond | radicals formed | bond dissociation enthalpy (kcal/mol) |
| --- | --- | --- |
| C-C | C#C[CH2] + [CH2]N=[N+]=[N-] | 70.2 |
| C-N | C#CC[CH2] + [N]=[N+]=[N-] | 72.7 |
| C-H | C#C[CH]CN=[N+]=[N-] + [H] | 89.7 |
| C-H | C#CC[CH]N=[N+]=[N-] + [H] | 92.0 |
| C-C | [C]#C + [CH2]CN=[N+]=[N-] | 125.6 |
| C-H | [C]#CCCN=[N+]=[N-] + [H] | 133.6 |

**CC1CCCC1C1CC1**

| bond | radicals formed | bond dissociation enthalpy (kcal/mol) |
| --- | --- | --- |
| C-C | [CH3] + [CH]1CCCC1C1CC1 | 86.8 |
| C-H | CC1CCC[C]1C1CC1 + [H] | 93.8 |
| C-H | C[C]1CCCC1C1CC1 + [H] | 95.6 |
| C-C | CC1[CH]CCC1 + [CH]1CC1 | 95.8 |
| C-H | CC1C[CH]CC1C1CC1 + [H] | 96.2 |
| C-H | CC1[CH]CCC1C1CC1 + [H] | 96.6 |
| C-H | CC1CC[CH]C1C1CC1 + [H] | 97.8 |
| C-H | [CH2]C1CCCC1C1CC1 + [H] | 101.4 |
| C-H | CC1CCCC1[C]1CC1 + [H] | 106.4 |
| C-H | CC1CCCC1C1[CH]C1 + [H] | 108.8 |

**FC(F)(F)OC1(Cl)CCCOC1Oc1ncncn1**

| bond | radicals formed | bond dissociation enthalpy (kcal/mol) |
| --- | --- | --- |
| C-Cl | FC(F)(F)O[C]1CCCOC1Oc1ncncn1 + [Cl] | 80.7 |
| C-O | FC(F)(F)OC1(Cl)[CH]OCCC1 + [O]c1ncncn1 | 90.0 |
| C-O | [O]C(F)(F)F + Cl[C]1CCCOC1Oc1ncncn1 | 93.9 |
| C-O | F[C](F)F + [O]C1(Cl)CCCOC1Oc1ncncn1 | 97.7 |
| C-H | FC(F)(F)OC1(Cl)CCCO[C]1Oc1ncncn1 + [H] | 98.4 |
| C-H | FC(F)(F)OC1(Cl)CC[CH]OC1Oc1ncncn1 + [H] | 99.6 |
| C-H | FC(F)(F)OC1(Cl)[CH]CCOC1Oc1ncncn1 + [H] | 100.2 |
| C-H | FC(F)(F)OC1(Cl)C[CH]COC1Oc1ncncn1 + [H] | 100.8 |
| C-O | [O]C1OCCCC1(Cl)OC(F)(F)F + [c]1ncncn1 | 108.3 |
| C-H | FC(F)(F)OC1(Cl)CCCOC1Oc1n[c]ncn1 + [H] | 108.6 |
| C-F | [F] + F[C](F)OC1(Cl)CCCOC1Oc1ncncn1 | 125.9 |

**COC(=O)c1cc2cccc(OC(C)=O)c2[nH]1**

| bond | radicals formed | bond dissociation enthalpy (kcal/mol) |
| --- | --- | --- |
| C-O | COC(=O)c1cc2cccc([O])c2[nH]1 + C[C]=O | 69.3 |
| C-O | [CH3] + CC(=O)Oc1cccc2cc(C([O])=O)[nH]c12 | 89.4 |
| C-C | COC(=O)c1cc2cccc(O[C]=O)c2[nH]1 + [CH3] | 93.8 |
| N-H | COC(=O)C1=Cc2cccc(OC(C)=O)c2[N]1 + [H] | 97.4 |
| C-H | [CH2]C(=O)Oc1cccc2cc(C(=O)OC)[nH]c12 + [H] | 98.4 |
| C-H | [CH2]OC(=O)c1cc2cccc(OC(C)=O)c2[nH]1 + [H] | 99.2 |
| C-O | COC(=O)c1cc2ccc[c]c2[nH]1 + CC([O])=O | 100.7 |
| C-O | C[O] + CC(=O)Oc1cccc2cc([C]=O)[nH]c12 | 101.0 |
| C-H | COC(=O)c1cc2c[c]cc(OC(C)=O)c2[nH]1 + [H] | 113.5 |
| C-H | COC(=O)c1cc2[c]ccc(OC(C)=O)c2[nH]1 + [H] | 114.0 |
| C-H | COC(=O)c1cc2cc[c]c(OC(C)=O)c2[nH]1 + [H] | 114.3 |
| C-C | CO[C]=O + CC(=O)Oc1cccc2c[c][nH]c12 | 115.6 |
| C-H | COC(=O)c1[c]c2cccc(OC(C)=O)c2[nH]1 + [H] | 120.7 |